Geometry (calculated, gas phase, Å, at the energy minimum)

29
C11H15NO2
C -1.811 0.794 2.135
O 2.665 -0.643 -0.556
C 3.071 -1.871 -2.505
C -4.063 0.469 1.341
C -1.316 -0.063 1.151
H -4.267 -0.852 -0.339
H -5.122 0.671 1.416
H 2.085 -2.331 -2.560
H 2.850 1.402 -0.357
H 0.800 1.464 -1.731
H 2.759 0.449 1.143
H -3.539 1.720 3.005
H 3.478 -1.763 -3.504
H 0.616 -0.331 2.016
H 0.351 -1.259 0.536
H -1.845 -1.317 -0.503
C -3.173 1.059 2.232
O 3.028 0.531 -2.448
H 3.705 -2.511 -1.897
C 2.355 0.569 0.140
C -3.582 -0.387 0.356
C 0.854 0.793 0.206
C -2.218 -0.651 0.264
H -0.672 1.073 -1.122
H -1.124 1.252 2.836
N 0.304 0.807 -1.143
H 0.719 1.747 0.737
C 0.163 -0.301 1.023
C 2.927 -0.522 -1.872
SMILES: CC(=O)OC[C@@H](N)Cc1ccccc1

28
C8H17NO2
H -0.740 0.254 -1.297
C -0.419 0.181 -0.255
H 2.316 0.301 -0.914
C -0.701 -2.245 -0.890
H 1.774 0.371 1.571
H -0.434 -2.091 -1.933
C 0.045 -1.254 0.006
C 1.176 1.268 1.403
O -2.714 -2.050 0.441
C -0.131 2.635 -0.209
H -1.312 0.363 0.351
H -0.550 2.701 -1.213
H 0.278 -2.479 1.646
H 1.830 2.126 1.565
C -2.218 -2.158 -0.797
H -0.416 -3.266 -0.621
H -0.948 2.742 0.505
C 1.741 1.221 -1.023
H 1.358 1.263 -2.043
H 0.099 -0.912 2.044
N -0.220 -1.630 1.409
H 2.431 2.056 -0.888
H -1.957 -1.949 1.064
H 0.384 1.313 2.155
H 0.553 3.475 -0.072
H 1.109 -1.338 -0.230
C 0.599 1.308 -0.011
O -2.933 -2.206 -1.762
SMILES: CC(C)(C)C[C@@H](N)CC(=O)O

27
C8H17NO
H 0.116 2.675 -1.242
H -0.348 2.824 -3.690
H -0.718 -1.512 2.809
C 0.116 1.741 -1.816
H -0.901 -2.020 -0.202
H 2.048 -0.238 2.380
H 2.545 -1.368 1.115
C 0.425 -0.885 1.088
O -1.631 1.311 -3.411
H -2.355 0.919 -1.230
C 0.619 0.346 0.182
C -0.683 1.977 -3.065
H -1.774 1.551 0.161
C -0.666 -0.656 2.135
H -0.385 -0.312 -1.595
H 0.063 -3.005 0.900
C -0.370 0.573 -0.957
H 1.155 1.595 -2.133
C 1.747 -1.124 1.818
C 0.080 -2.120 0.261
H 0.641 1.243 0.813
N -1.729 0.747 -0.455
H 0.821 -2.289 -0.524
H -0.442 0.227 2.738
H -1.637 -0.520 1.666
H 1.651 -1.952 2.523
H 1.613 0.271 -0.271
SMILES: CC(C)(C)C[C@@H](N)CC=O